Conformers of CC[C@]1(N(C)c2ccccc2)CSC[C@@H]1C(=O)c1ccccn1 (calculated, gas phase, atoms numbered as in the SMILES, hydrogens last, ±0.4 kJ/mol)

| conformer | shape | relative energy (kJ/mol) |
| --- | --- | --- |
| 1 | C1-C2-C3-N4 175°; C2-C3-N4-C5 -53°; C3-N4-C6-C7 -76°; C14-C15-C16-O17 -75°; C15-C16-C18-C19 167° | 0.00 |
| 2 | C1-C2-C3-N4 62°; C2-C3-N4-C5 46°; C3-N4-C6-C7 117°; C14-C15-C16-O17 -97°; C15-C16-C18-C19 -175° | 0.73 |
| 3 | C1-C2-C3-N4 90°; C2-C3-N4-C5 -54°; C3-N4-C6-C7 -88°; C14-C15-C16-O17 -85°; C15-C16-C18-C19 177° | 1.05 |
| 4 | C1-C2-C3-N4 64°; C2-C3-N4-C5 34°; C3-N4-C6-C7 139°; C14-C15-C16-O17 -33°; C15-C16-C18-C19 171° | 3.98 |
| 5 | C1-C2-C3-N4 65°; C2-C3-N4-C5 33°; C3-N4-C6-C7 133°; C14-C15-C16-O17 -36°; C15-C16-C18-C19 171° | 4.09 |